# Reaction energies, computed (isolated molecules, 298.15 K, ±2 to 5 kJ/mol)

reaction: type, ΔH (kJ/mol), Gibbs energy of reaction (kJ/mol), log10 K
- OC1(O)CC(OC(F)(F)F)CCc2ccccc21 + Cl -> OC1(Cl)CC(OC(F)(F)F)CCc2ccccc21 + O: reverse of the exchange of chlorine for hydroxyl, 9.9, 7.4, -1.3
- O=[N+]([O-])c1ccc2c(c1)C(O)(Cl)CC(OC(F)(F)F)CC2 + O -> OC1(Cl)CC(OC(F)(F)F)CCc2ccccc21 + O[N+](=O)[O-]: reverse of the nitration of the aromatic ring with nitric acid, 125.6, 118.7, -20.8
- OC1(Cl)CC(OC(F)(F)F)CCc2cc(Cl)ccc21 + Cl -> OC1(Cl)CC(OC(F)(F)F)CCc2ccccc21 + ClCl: reverse of the chlorination of the aromatic ring, 122.9, 120.2, -21.1
- OC1=CC(OC(F)(F)F)CCc2ccccc21 + Cl -> OC1(Cl)CC(OC(F)(F)F)CCc2ccccc21: reverse of the loss of hydrogen chloride, -54.9, -7.7, 1.3
- OC1(Sc2cccc(Cl)c2)CCC(F)C1 + Cl -> OC1(Sc2ccccc2)CCC(F)C1 + ClCl: reverse of the chlorination of the aromatic ring, 121.4, 118.4, -20.7
- O=S(c1ccccc1)C1(O)CCC(F)C1 + O -> OC1(Sc2ccccc2)CCC(F)C1 + OO: reverse of the oxidation of the sulfur atom with hydrogen peroxide, 220.5, 213.9, -37.5
- FC1C=C(Sc2ccccc2)CC1 + O -> OC1(Sc2ccccc2)CCC(F)C1: reverse of the loss of water, -38.2, 12.2, -2.1
- OC1(Sc2ccccc2)CCC(F)(Cl)C1 + Cl -> OC1(Sc2ccccc2)CCC(F)C1 + ClCl: reverse of the chlorination of a saturated carbon, 130.8, 126.6, -22.2
- CC(CCO)C(F)(F)F -> OC1CC(C(F)(F)F)C1 + [H][H]: reverse of the opening of the four-membered ring with hydrogen, 129.4, 98.4, -17.2
- OC1CC(Cl)(C(F)(F)F)C1 + Cl -> OC1CC(C(F)(F)F)C1 + ClCl: reverse of the chlorination of a saturated carbon, 112.6, 108.7, -19.0
- CC1CC(O)C1 + FC(F)F -> OC1CC(C(F)(F)F)C1 + C: reverse of the exchange of groups with methane, -41.1, -34.3, 6.0
- FC(F)(F)C1C=CC1 + O -> OC1CC(C(F)(F)F)C1: reverse of the loss of water, -67.2, -20.2, 3.5
- C1=CC2NCC2O1 + O -> OC1CC2NCC2O1: reverse of the loss of water, -65.8, -17.8, 3.1
- O=C1CC2NCC2O1 + [H][H] -> OC1CC2NCC2O1: reverse of the loss of hydrogen from the alcohol, -18.2, 19.1, -3.4
- OC1CC2NC(Cl)C2O1 + Cl -> OC1CC2NCC2O1 + ClCl: reverse of the chlorination of a saturated carbon, 148.7, 144.9, -25.4
- OC1(Cl)CC2NCC2O1 + Cl -> OC1CC2NCC2O1 + ClCl: reverse of the chlorination of a saturated carbon, 139.8, 136.7, -23.9
- OC1CC2(Cl)SCNC2O1 + Cl -> OC1CC2SCNC2O1 + ClCl: reverse of the chlorination of a saturated carbon, 114.9, 110.3, -19.3
- O=S1CNC2OC(O)CC21 + O -> OC1CC2SCNC2O1 + OO: reverse of the oxidation of the sulfur atom with hydrogen peroxide, 226.7, 216.2, -37.9
- C1=CC2SCNC2O1 + O -> OC1CC2SCNC2O1: reverse of the loss of water, -63.3, -15.3, 2.7
- O=C1CC2SCNC2O1 + [H][H] -> OC1CC2SCNC2O1: reverse of the loss of hydrogen from the alcohol, -20.1, 16.4, -2.9
- OC1CC(Cl)C(C(F)F)N1 + Cl -> OC1CCC(C(F)F)N1 + ClCl: reverse of the chlorination of a saturated carbon, 117.8, 113.8, -19.9
- FC(F)C1CC=CN1 + O -> OC1CCC(C(F)F)N1: reverse of the loss of water, -53.3, -6.4, 1.1
- OC1NC(C(F)F)CC1Cl + Cl -> OC1CCC(C(F)F)N1 + ClCl: reverse of the chlorination of a saturated carbon, 123.5, 120.1, -21.0
- CC1CCC(O)N1 + FCF -> OC1CCC(C(F)F)N1 + C: reverse of the exchange of groups with methane, -38.9, -31.0, 5.4
- OC1CCC(S)(Cl)CC1O + Cl -> OC1CCC(S)CC1O + ClCl: reverse of the chlorination of a saturated carbon, 123.4, 119.6, -21.0
- O=C1CCC(S)CC1O + [H][H] -> OC1CCC(S)CC1O: reverse of the loss of hydrogen from the alcohol, -65.2, -27.7, 4.8
- OC1CC(S)CC(Cl)C1O + Cl -> OC1CCC(S)CC1O + ClCl: reverse of the chlorination of a saturated carbon, 127.6, 124.3, -21.8
- OC1C=CCC(S)C1 + O -> OC1CCC(S)CC1O: reverse of the loss of water, -55.3, -5.3, 0.9
- OC1CCCC(O)C1(F)C(F)(F)F + Cl -> OC1CCCC(Cl)C1(F)C(F)(F)F + O: reverse of the exchange of chlorine for hydroxyl, -11.3, -12.2, 2.1
- FC(F)(F)C1(F)C=CCCC1Cl + O -> OC1CCCC(Cl)C1(F)C(F)(F)F: reverse of the loss of water, -42.1, 7.5, -1.3
- O=C1CCCC(Cl)C1(F)C(F)(F)F + [H][H] -> OC1CCCC(Cl)C1(F)C(F)(F)F: reverse of the loss of hydrogen from the alcohol, -90.5, -52.2, 9.1
- OC1CCC=CC1(F)C(F)(F)F + Cl -> OC1CCCC(Cl)C1(F)C(F)(F)F: reverse of the loss of hydrogen chloride, -51.2, -2.9, 0.5